Conformers, computed (gas phase, atoms numbered as in the SMILES, hydrogens last, ±0.4 kJ/mol)

CC(C)(C)[C@@H]1C[C@@H](Cl)CCCC[C@]1(NC(=O)c1ncsn1)B(O)O:

conformer	shape	ΔE (kJ/mol)
1	C1-C2-C5-C6 -65°; C12-C13-N14-C15 -67°; C13-N14-C15-O16 -11°; N14-C15-C17-N18 -179°; C12-C13-B22-O23 -72°; hydrogen bond N14-H···N21 2.18 Å; hydrogen bond O24-H···O16 1.72 Å	0.0
2	C1-C2-C5-C6 178°; C12-C13-N14-C15 -64°; C13-N14-C15-O16 -13°; N14-C15-C17-N18 178°; C12-C13-B22-O23 -90°; hydrogen bond N14-H···N21 2.17 Å; hydrogen bond O24-H···O16 1.67 Å	18.0
3	C1-C2-C5-C6 87°; C12-C13-N14-C15 -58°; C13-N14-C15-O16 -10°; N14-C15-C17-N18 -6°; C12-C13-B22-O23 -27°	29.5
4	C1-C2-C5-C6 -152°; C12-C13-N14-C15 -68°; C13-N14-C15-O16 4°; N14-C15-C17-N18 179°; C12-C13-B22-O23 160°	35.2

CC(C)(C)[C@@H]1C[C@H](Cl)CCCC[C@@]1(NC(=O)c1ncsn1)B(O)O:

conformer	shape	ΔE (kJ/mol)
1	C1-C2-C5-C6 170°; C12-C13-N14-C15 56°; C13-N14-C15-O16 13°; N14-C15-C17-N18 3°; C12-C13-B22-O23 83°; hydrogen bond N14-H···N18 2.17 Å; hydrogen bond O24-H···O16 1.74 Å	0.0
2	C1-C2-C5-C6 -73°; C12-C13-N14-C15 56°; C13-N14-C15-O16 14°; N14-C15-C17-N18 -176°; C12-C13-B22-O23 83°; hydrogen bond N14-H···N21 2.19 Å; hydrogen bond O24-H···O16 1.75 Å	2.0
3	C1-C2-C5-C6 55°; C12-C13-N14-C15 52°; C13-N14-C15-O16 -6°; N14-C15-C17-N18 180°; C12-C13-B22-O23 54°	30.4
4	C1-C2-C5-C6 52°; C12-C13-N14-C15 49°; C13-N14-C15-O16 -3°; N14-C15-C17-N18 175°; C12-C13-B22-O23 60°	36.3